Enthalpies of isomers (computed, gas phase, 298.15 K)

C11H18F2N5O4PS (±0.3 kcal/mol):

| isomer | relative enthalpy (kcal/mol) |
| --- | --- |
| CC(=O)N[C@H]1CN[C@@H](P(C)C)C[C@H]1S(=O)(=O)C(F)(F)c1nnno1 | 1.3 |
| CC(=O)N[C@H]1CN[C@@H](P(C)C)C[C@@H]1S(=O)(=O)C(F)(F)c1nnno1 | 2.1 |
| CC(=O)N[C@H]1CN[C@H](P(C)C)C[C@@H]1S(=O)(=O)C(F)(F)c1nnno1 | 0.7 |
| CC(=O)N[C@H]1CN[C@H](P(C)C)C[C@H]1S(=O)(=O)C(F)(F)c1nnno1 | 0.0 |

C11H13NO (±0.6 kcal/mol):

| isomer | relative enthalpy (kcal/mol) |
| --- | --- |
| CC(=O)c1cccnc1C1CCC1 | 1.0 |
| CC(=O)Cc1ncccc1C1CC1 | 0.0 |

C5H7BrO2 (±0.18 kcal/mol):

| isomer | relative enthalpy (kcal/mol) |
| --- | --- |
| C=C(Br)CO/C=C/O | 4.3 |
| C=C(Br)CO/C=C\O | 0.0 |

C8H16N2 (±0.2 kcal/mol):

| isomer | relative enthalpy (kcal/mol) |
| --- | --- |
| CN(C)[C@H]1CCC=C[C@H]1N | 1.2 |
| CN(C)[C@H]1CCC=C[C@@H]1N | 0.0 |

C13H15N7O (±0.3 kcal/mol):

| isomer | relative enthalpy (kcal/mol) |
| --- | --- |
| Cc1cnnc2c1N(CCc1cc(/C=N\O)cnn1)CN2 | 2.2 |
| Cc1cnnc2c1N(CCc1cc(/C=N/O)cnn1)CN2 | 0.0 |

C7H3F3N2S (±0.6 kcal/mol):

| isomer | relative enthalpy (kcal/mol) |
| --- | --- |
| FC(F)(F)c1ccc2snnc2c1 | 10.7 |
| FC(F)(F)c1cnc2sncc2c1 | 0.0 |
| C#Cc1nc(S)cc(C(F)(F)F)n1 | 42.0 |
| FC(F)(F)c1nccc2cnsc12 | 2.2 |